Distorted molecules, calculated positions (Å), displacements from the relaxed shape (Å), forces (kcal/mol/Å, ±0.2) and work on the way back, half of force times distance (kcal/mol). Atoms in the order of the SMILES, hydrogens last

# CS[C@H]1CCC[C@@H]1OP(=O)(O)O

atom x y z dx dy dz Fx Fy Fz work
C1 1.482 -1.256 1.706 0.052 -0.013 -0.050 104.0 71.6 56.5 -0.8
S2 1.284 0.568 1.590 -0.028 0.013 -0.080 16.0 -34.3 93.9 4.2
C3 0.901 0.784 0.008 0.075 -0.041 0.058 -31.5 100.9 -101.6 6.2
C4 2.007 0.453 -1.079 0.121 -0.025 0.030 -110.7 73.6 -43.5 8.3
C5 1.035 -0.022 -2.323 -0.050 -0.090 0.049 128.5 267.3 8.5 15.0
C6 -0.234 0.359 -1.988 0.151 0.022 0.044 -219.8 22.2 -37.7 17.2
C7 -0.555 0.244 -0.549 -0.127 0.142 -0.015 256.6 -107.7 -57.6 23.5
O8 -1.573 0.698 0.005 0.051 0.069 -0.034 -122.8 70.9 59.4 1.7
P9 -2.048 0.039 1.336 0.167 0.049 -0.030 -182.1 -23.1 75.9 16.9
O10 -1.967 -1.450 1.453 -0.060 -0.019 -0.045 31.1 53.0 -9.1 1.2
O11 -3.761 0.439 1.355 -0.020 0.078 0.063 28.1 -114.3 -73.8 7.1
O12 -1.869 1.003 2.631 -0.095 0.065 0.098 87.0 -41.7 -47.1 7.8
H13 0.620 -1.700 1.704 0.173 0.004 0.017 -114.4 -58.3 -13.6 10.1
H14 1.873 -1.424 2.758 0.005 0.042 0.032 -0.5 4.8 -30.7 0.4
H15 2.176 -1.586 0.971 0.081 0.034 -0.010 11.1 -9.1 -9.6 -0.3
H16 0.755 1.977 -0.007 0.152 0.083 0.074 5.9 -50.4 -3.5 1.8
H17 2.719 1.269 -1.288 0.182 -0.061 -0.003 -16.6 -6.6 1.4 1.3
H18 2.491 -0.336 -0.788 -0.027 0.004 -0.020 69.3 -100.6 38.5 1.5
H19 1.376 0.616 -3.258 -0.029 0.005 0.000 -12.8 -28.8 37.2 -0.1
H20 1.203 -0.876 -2.576 -0.027 0.117 -0.001 36.4 -230.9 -53.6 14.0
H21 -1.041 -0.217 -2.657 0.040 0.081 -0.081 33.2 13.9 33.8 0.1
H22 -0.629 1.342 -2.199 0.020 -0.036 0.022 22.5 24.0 -16.6 0.4
H23 -0.299 -0.806 -0.415 0.072 0.161 -0.101 -25.8 -18.9 19.2 3.4
H24 -4.198 -0.502 0.828 0.068 -0.097 -0.219 43.3 98.5 54.9 9.3
H25 -0.843 0.865 2.667 -0.043 -0.104 0.093 -36.1 23.9 18.7 -0.4

Sum of the work: 149.8 kcal/mol. Energy above the relaxed shape: 144.3 kcal/mol

# N/C=C/C=C/c1ccc(F)cc1

atom x y z dx dy dz Fx Fy Fz work
N1 3.276 1.453 -3.316 -0.138 -0.157 -0.035 170.8 268.4 -87.9 31.3
C2 2.488 0.851 -2.631 0.032 0.003 -0.002 -112.6 -205.3 53.0 2.2
C3 1.889 1.110 -1.518 0.124 -0.113 0.020 1.8 77.6 19.5 4.1
C4 0.891 0.448 -0.932 0.039 0.111 -0.076 -86.6 -165.6 44.3 12.6
C5 0.095 0.556 0.161 -0.048 -0.125 -0.074 24.0 147.6 -8.7 9.5
C6 -0.862 -0.072 0.946 -0.063 0.093 -0.022 -2.4 -213.0 -42.7 9.4
C7 -1.533 0.205 2.007 -0.024 -0.181 -0.034 0.3 237.7 76.0 22.8
C8 -2.355 -0.401 2.959 0.067 -0.039 0.185 48.2 -107.4 -157.8 10.9
C9 -2.610 -1.632 2.368 0.011 0.050 -0.056 -57.7 -58.5 93.1 4.4
F10 -3.576 -2.376 3.221 -0.076 0.044 0.097 39.2 14.2 -49.6 3.6
C11 -1.909 -2.356 1.223 0.030 -0.084 -0.150 -194.1 51.7 222.9 21.8
C12 -1.107 -1.583 0.805 -0.075 -0.073 0.153 269.7 195.3 -279.2 38.6
H13 3.489 1.444 -4.282 -0.011 0.014 -0.016 -5.2 -26.1 -14.4 0.0
H14 3.376 2.605 -3.039 -0.003 0.008 0.044 -6.4 -94.7 -17.7 0.8
H15 2.376 -0.199 -2.853 0.043 -0.047 0.174 -3.6 -12.4 -20.8 1.6
H16 1.961 2.097 -1.306 0.066 -0.127 -0.166 8.7 77.7 34.1 7.5
H17 0.716 -0.587 -1.289 -0.034 0.072 -0.016 15.5 3.6 -14.0 0.0
H18 0.072 1.647 0.418 -0.192 -0.040 -0.206 5.8 -10.9 15.3 1.9
H19 -1.401 1.416 2.063 -0.059 -0.007 -0.240 -12.9 -50.1 23.0 2.2
H20 -2.823 0.102 3.666 0.147 0.038 0.065 -46.9 37.9 72.5 0.4
H21 -2.055 -3.273 1.090 0.066 0.037 -0.043 -32.1 -168.0 -32.1 3.5
H22 -0.547 -1.876 -0.297 -0.049 0.100 -0.134 -23.4 0.4 71.2 4.2

Sum of the work: 193.1 kcal/mol. Energy above the relaxed shape: 194.1 kcal/mol

# NC(=O)CC[C@H](Br)OC(F)(F)F

atom x y z dx dy dz Fx Fy Fz work
N1 -0.249 -2.822 0.039 0.000 0.000 0.000 -0.1 0.8 -0.3 0.0
C2 0.432 -1.710 0.412 0.000 0.000 0.000 -0.5 -2.6 4.9 0.0
O3 1.615 -1.558 0.170 0.000 0.000 0.000 -1.0 0.7 -0.1 0.0
C4 -0.380 -0.687 1.186 0.000 0.000 0.000 -14.7 -29.9 68.5 0.0
C5 0.373 0.621 1.379 0.000 0.000 0.000 -0.3 -1.6 4.7 0.0
C6 0.635 1.319 0.067 0.000 0.000 0.000 0.0 -0.5 -0.6 0.0
Br7 1.651 2.953 0.377 0.000 0.000 0.000 -0.2 -0.4 0.2 0.0
O8 -0.614 1.641 -0.522 0.000 0.000 0.000 -0.2 0.0 0.2 0.0
C9 -0.689 1.499 -1.859 0.000 0.000 0.000 -0.1 0.1 -0.5 0.0
F10 -0.539 0.220 -2.229 0.000 0.000 0.000 -0.1 0.3 0.2 0.0
F11 -1.885 1.903 -2.242 0.000 0.000 0.000 0.0 -0.2 -0.1 0.0
F12 0.233 2.201 -2.509 0.000 0.000 0.000 0.0 -0.2 0.1 0.0
H13 0.229 -3.504 -0.521 0.000 0.000 0.000 0.0 0.0 -0.4 0.0
H14 -1.244 -2.884 0.140 0.000 0.000 0.000 0.1 -0.1 0.3 0.0
H15 -0.659 -1.203 2.357 -0.045 -0.085 0.195 18.6 34.9 -80.5 9.8
H16 -1.331 -0.516 0.680 0.000 0.000 0.000 -1.6 -1.6 4.1 0.0
H17 -0.199 1.290 2.020 0.000 0.000 0.000 0.2 0.0 -0.2 0.0
H18 1.335 0.431 1.850 0.000 0.000 0.000 -0.2 0.2 -0.2 0.0
H19 1.241 0.718 -0.602 0.000 0.000 0.000 0.1 0.1 -0.2 0.0

Sum of the work: 9.8 kcal/mol. Energy above the relaxed shape: 12.0 kcal/mol

# FC(F)(F)O[C@H]1N[C@H]1c1ccc(Cl)cc1

atom x y z dx dy dz Fx Fy Fz work
F1 0.033 1.917 3.045 -0.044 0.016 0.023 2.7 0.7 -50.6 0.6
C2 -0.819 1.384 2.089 0.048 -0.075 -0.129 -33.4 225.7 114.6 16.7
F3 -0.885 0.229 2.348 -0.026 0.104 0.109 15.3 -193.5 -25.9 11.7
F4 -2.102 1.824 2.679 -0.048 -0.017 -0.028 19.3 7.0 -32.3 0.1
O5 -0.691 2.001 0.892 -0.049 0.040 -0.100 85.5 -10.2 113.9 8.0
C6 -1.633 1.536 0.134 -0.062 -0.019 0.122 55.0 -34.8 -168.1 11.6
N7 -1.084 1.845 -1.341 0.022 0.031 -0.030 66.3 -24.3 94.2 1.1
C8 -1.190 0.512 -0.893 0.070 0.101 -0.010 -105.0 -111.5 -6.8 9.3
C9 -0.079 -0.499 -0.751 -0.055 -0.099 -0.005 73.9 102.0 7.2 7.1
C10 1.291 0.155 -0.777 0.051 -0.032 -0.019 -328.4 227.3 -57.0 11.5
C11 2.214 -0.554 -0.633 -0.164 0.039 -0.036 406.4 -227.6 74.5 39.1
C12 2.204 -1.976 -0.333 -0.042 -0.012 0.094 27.1 20.3 -27.1 2.0
Cl13 3.647 -3.058 -0.177 -0.017 -0.120 0.054 -33.7 36.6 -3.1 2.0
C14 0.980 -2.500 -0.454 -0.017 0.068 -0.036 143.9 -252.8 56.6 10.8
C15 -0.077 -1.851 -0.513 0.057 -0.073 0.065 -262.3 124.4 -53.6 13.8
H16 -2.538 1.872 0.390 0.056 0.100 0.104 -85.1 11.9 8.1 1.4
H17 -1.818 2.149 -1.825 0.038 0.029 0.091 -83.4 24.9 -65.1 4.2
H18 -2.133 -0.211 -1.273 -0.008 -0.080 -0.027 43.9 52.3 16.6 2.5
H19 1.402 1.311 -0.989 0.077 0.057 -0.091 -13.1 -59.8 11.1 2.7
H20 3.345 -0.222 -0.590 -0.016 -0.076 0.015 -52.4 -0.1 -7.9 -0.4
H21 0.826 -3.711 -0.275 -0.089 -0.074 0.014 17.3 71.0 -14.8 3.5
H22 -1.115 -2.332 -0.662 -0.004 -0.089 -0.091 40.3 10.5 15.4 1.2

Sum of the work: 160.4 kcal/mol. Energy above the relaxed shape: 155.7 kcal/mol